Effects of one substituent, computed (isolated molecules, 298.15 K, ±3 kJ/mol):

Bond dissociation enthalpy

substituent: molecule, product, bond dissociation enthalpy (kJ/mol)
- vinyl: C=CC(NC(=O)c1ccccc1)S(C)(=O)=O, C=CC(NC(=O)c1c[c]ccc1)S(C)(=O)=O + [H], 473.1
- formyl: CS(=O)(=O)C(C=O)NC(=O)c1ccccc1, CS(=O)(=O)C(C=O)NC(=O)c1c[c]ccc1 + [H], 473.2
- carboxy: CS(=O)(=O)C(NC(=O)c1ccccc1)C(=O)O, CS(=O)(=O)C(NC(=O)c1c[c]ccc1)C(=O)O + [H], 473.4
- trifluoromethyl: CS(=O)(=O)C(NC(=O)c1ccccc1)C(F)(F)F, CS(=O)(=O)C(NC(=O)c1c[c]ccc1)C(F)(F)F + [H], 473.4
- fluoro: CS(=O)(=O)C(F)NC(=O)c1ccccc1, CS(=O)(=O)C(F)NC(=O)c1c[c]ccc1 + [H], 473.9
- cyclopropyl: CS(=O)(=O)C(NC(=O)c1ccccc1)C1CC1, CS(=O)(=O)C(NC(=O)c1c[c]ccc1)C1CC1 + [H], 472.7
- cyano: CS(=O)(=O)C(C#N)NC(=O)c1ccccc1, CS(=O)(=O)C(C#N)NC(=O)c1c[c]ccc1 + [H], 473.8
- methoxycarbonyl: COC(=O)C(NC(=O)c1ccccc1)S(C)(=O)=O, COC(=O)C(NC(=O)c1c[c]ccc1)S(C)(=O)=O + [H], 472.9
- acetamido: CC(=O)NC(NC(=O)c1ccccc1)S(C)(=O)=O, CC(=O)NC(NC(=O)c1c[c]ccc1)S(C)(=O)=O + [H], 472.3
- hydroxymethyl: CS(=O)(=O)C(CO)NC(=O)c1ccccc1, CS(=O)(=O)C(CO)NC(=O)c1c[c]ccc1 + [H], 473.4
- isopropyl: CC(C)C(NC(=O)c1ccccc1)S(C)(=O)=O, CC(C)C(NC(=O)c1c[c]ccc1)S(C)(=O)=O + [H], 472.6
- aminomethyl: CS(=O)(=O)C(CN)NC(=O)c1ccccc1, CS(=O)(=O)C(CN)NC(=O)c1c[c]ccc1 + [H], 472.2
- H: CS(=O)(=O)CNC(=O)c1ccccc1, CS(=O)(=O)CNC(=O)c1c[c]ccc1 + [H], 473.0
- carbamoyl: CS(=O)(=O)C(NC(=O)c1ccccc1)C(N)=O, CS(=O)(=O)C(NC(=O)c1c[c]ccc1)C(N)=O + [H], 472.8
- methyl: CC(NC(=O)c1ccccc1)S(C)(=O)=O, CC(NC(=O)c1c[c]ccc1)S(C)(=O)=O + [H], 472.8
- methylsulfonyl: CS(=O)(=O)C(NC(=O)c1ccccc1)S(C)(=O)=O, CS(=O)(=O)C(NC(=O)c1c[c]ccc1)S(C)(=O)=O + [H], 473.3
- amino: CS(=O)(=O)C(N)NC(=O)c1ccccc1, CS(=O)(=O)C(N)NC(=O)c1c[c]ccc1 + [H], 472.9
- hydroxy: CS(=O)(=O)C(O)NC(=O)c1ccccc1, CS(=O)(=O)C(O)NC(=O)c1c[c]ccc1 + [H], 473.0
- methylthio: CSC(NC(=O)c1ccccc1)S(C)(=O)=O, CSC(NC(=O)c1c[c]ccc1)S(C)(=O)=O + [H], 473.6
- acetyl: CC(=O)C(NC(=O)c1ccccc1)S(C)(=O)=O, CC(=O)C(NC(=O)c1c[c]ccc1)S(C)(=O)=O + [H], 472.9

Hydrogenation of the C=C bond with [H][H]

substituent: molecule, product, reaction enthalpy (kJ/mol)
- 4-cyanophenyl: CC1C=C1c1ccc(C#N)cc1, CC1CC1c1ccc(C#N)cc1, -211.6
- phenoxy: CC1C=C1Oc1ccccc1, CC1CC1Oc1ccccc1, -226.8
- H: CC1C=C1, CC1CC1, -227.8
- acetyl: CC(=O)C1=CC1C, CC(=O)C1CC1C, -237.5
- 4-methoxyphenyl: COc1ccc(C2=CC2C)cc1, COc1ccc(C2CC2C)cc1, -203.7
- fluoro: CC1C=C1F, CC1CC1F, -240.1
- methyl: CC1=CC1C, CC1CC1C, -214.4
- 4-aminophenyl: CC1C=C1c1ccc(N)cc1, CC1CC1c1ccc(N)cc1, -202.1

Proton affinity

substituent: molecule, product, proton affinity (kJ/mol)
- amino: NCC(CO)B(O)O, NCC(C[OH2+])B(O)O, 842.0
- trimethylsilyl: C[Si](C)(C)CC(CO)B(O)O, C[Si](C)(C)CC(C[OH2+])B(O)O, 849.4
- 2-furyl: OCC(Cc1ccco1)B(O)O, OB(O)C(C[OH2+])Cc1ccco1, 854.2
- H: CC(CO)B(O)O, CC(C[OH2+])B(O)O, 840.0
- cyanomethyl: N#CCCC(CO)B(O)O, N#CCCC(C[OH2+])B(O)O, 855.1
- hydroxy: OCC(CO)B(O)O, OCC(C[OH2+])B(O)O, 859.3